Enthalpies of isomers of C8H11NO3 (calculated, gas phase, 298.15 K, from a machine-learned potential, ±0.02 eV)

isomer                                enthalpy above the lowest of these (eV)
COC[C@H]1C=C[C@@H]([N+](=O)[O-])C=C1  4.355
C=C/C=N/OC(=O)CCC(C)=O                2.167
COCC(=O)/C=C\[C@@H](O)CC#N            1.919
C=C[C@@H]1CC(=O)N(OC(C)=O)C1          1.771
COCCOC(=O)/C=C/CC#N                   1.502
C=C(CO/C=C/C=O)NC(C)=O                1.467
C#CCCC(=O)NCC(=O)OC                   1.438
N#C[C@@](O)(CC(=O)O)C1CCC1            0.719
CC[C@@H](Nc1ccco1)C(=O)O              0.488
CC(=O)O[C@@H](CC=O)CCC#N              0.366
O=C1NC(=O)[C@@H](C2CC2)[C@@H]1CO      0.242
CCCC(=O)OC(=O)CCC#N                   0.000